Computed electron affinities of radicals (isolated molecules, 298.15 K, machine-learned potential, ±0.6 kcal/mol)

radical: anion; electron affinity (kcal/mol)
CC(C)c1ccc2c(c1)[N]C=C2c1ccccc1: CC(C)c1ccc2c(-c3ccccc3)c[n-]c2c1; 57.9
CC(C)c1ccc2c(c1)[N]C=C2C(C)(C)C: CC(C)c1ccc2c(C(C)(C)C)c[n-]c2c1; 54.2
CC(C)c1ccc2c(c1)[N]C=C2C(F)(F)F: CC(C)c1ccc2c(C(F)(F)F)c[n-]c2c1; 70.6